Reaction enthalpies from bond strengths, computed (isolated molecules, 298.15 K, bond dissociation enthalpies in kJ/mol, from a machine-learned potential, ±2 kJ/mol)

CC(=O)c1nc(C2CC2)c[nH]1 + BrBr → CC(=O)Br + Brc1nc(C2CC2)c[nH]1
Broken: C-C in CC(=O)c1nc(C2CC2)c[nH]1 439.9, Br-Br in BrBr 192.5
Formed: C-Br in CC(=O)Br 290.0, C-Br in Brc1nc(C2CC2)c[nH]1 340.9
ΔH = 632.4 - 630.9 = 1.5 kJ/mol